## Computed heats of reaction (isolated molecules, 298.15 K, machine-learned potential, ±3 kJ/mol)

reaction	ΔH (kJ/mol)
CC#CC=C=Cc1ccc(F)cc1 + hydrogen bromide, Br → CC#CC=C(Br)Cc1ccc(F)cc1	-114.3
CC#CC=C=Cc1ccc(F)cc1 + nitric acid, O[N+](=O)[O-] → CC#CC=C=Cc1ccc(F)c([N+](=O)[O-])c1 + water, O	-96.7
CC#CC=C=Cc1ccc(F)cc1 + bromine, BrBr → CC#CC(Br)C(Br)=Cc1ccc(F)cc1	-135.5
CC#CC=C=Cc1ccc(F)cc1 + 1,3-butadiene, C=CC=C → CC#CC=C1CC=CCC1c1ccc(F)cc1	-216.3
CC#CC=C=Cc1ccc(F)cc1 + water, O → CC#CC=C(O)Cc1ccc(F)cc1	-121.8
CC#CC=C=Cc1ccc(F)cc1 + water, O → CC#CCC(O)=Cc1ccc(F)cc1	-102.9
CC#CC=C=Cc1ccc(F)cc1 + methane, C → C=C=Cc1ccc(F)cc1 + CC#CC	17.2
CC#CC=C=Cc1ccc(F)cc1 + hydrogen chloride, Cl → CC#CC=CC(Cl)c1ccc(F)cc1	-99.1
NC(=O)C1COC(O)C1 → NC(=O)C1COC(=O)C1 + hydrogen, [H][H]	25.8
NC(=O)C1COC(O)C1 → NC(=O)C1C=COC1 + water, O	71.3
NC(=O)C1COC(O)C1 + chlorine, ClCl → NC(=O)C1COC(O)C1Cl + hydrogen chloride, Cl	-117.4
NC(=O)C1COC(O)C1 + chlorine, ClCl → NC(=O)C1COC(O)(Cl)C1 + hydrogen chloride, Cl	-134.3
NC(=O)C1COC(O)C1 + water, O → ammonia, N + O=C(O)C1COC(O)C1	10.9
NC(=O)C1COC(O)C1 + methane, C → CC1COC(O)C1 + formamide, NC=O	40.7
O=NOCc1ccccc1 + water, O → benzyl alcohol, OCc1ccccc1 + O=NO	21.2
O=NOCc1ccccc1 + chlorine, ClCl → O=NOCc1ccc(Cl)cc1 + hydrogen chloride, Cl	-121.8
O=NOCc1ccccc1 + nitric acid, O[N+](=O)[O-] → O=NOCc1ccc([N+](=O)[O-])cc1 + water, O	-124.7
O=NOCc1ccccc1 + methane, C → methyl nitrite, CON=O + toluene, Cc1ccccc1	17.1
O=NOCc1ccccc1 + chlorine, ClCl → O=NOC(Cl)c1ccccc1 + hydrogen chloride, Cl	-125.4
O=NOCc1ccccc1 + nitric acid, O[N+](=O)[O-] → O=NOCc1ccccc1[N+](=O)[O-] + water, O	-119.2
O=NOCc1ccccc1 + chlorine, ClCl → O=NOCc1cccc(Cl)c1 + hydrogen chloride, Cl	-121.5
COc1cc(C(C)C)cc([N+](=O)[O-])c1 + chlorine, ClCl → COc1cc([N+](=O)[O-])cc(C(C)(C)Cl)c1 + hydrogen chloride, Cl	-126.6
COc1cc(C(C)C)cc([N+](=O)[O-])c1 + 3 hydrogen, [H][H] → COc1cc(N)cc(C(C)C)c1 + 2 water, O	-454.0
COc1cc(C(C)C)cc([N+](=O)[O-])c1 + nitric acid, O[N+](=O)[O-] → COc1cc(C(C)C)c([N+](=O)[O-])c([N+](=O)[O-])c1 + water, O	-80.7
COc1cc(C(C)C)cc([N+](=O)[O-])c1 + methane, C → propane, CCC + COc1cc(C)cc([N+](=O)[O-])c1	17.1
COc1cc(C(C)C)cc([N+](=O)[O-])c1 + chlorine, ClCl → COc1cc(C(C)C)cc([N+](=O)[O-])c1Cl + hydrogen chloride, Cl	-83.5
COc1cc(C(C)C)cc([N+](=O)[O-])c1 + nitric acid, O[N+](=O)[O-] → COc1cc(C(C)C)cc([N+](=O)[O-])c1[N+](=O)[O-] + water, O	-69.6
COc1cc(C(C)C)cc([N+](=O)[O-])c1 + chlorine, ClCl → COc1cc(C(C)C)c(Cl)c([N+](=O)[O-])c1 + hydrogen chloride, Cl	-87.0
COc1cc(C(C)C)cc([N+](=O)[O-])c1 + chlorine, ClCl → COc1cc(C(C)CCl)cc([N+](=O)[O-])c1 + hydrogen chloride, Cl	-117.9
NCCOC(=O)c1cccc(-c2ccccc2)c1 + nitric acid, O[N+](=O)[O-] → NCCOC(=O)c1cc(-c2ccccc2)cc([N+](=O)[O-])c1 + water, O	-125.2
NCCOC(=O)c1cccc(-c2ccccc2)c1 + methane, C → Cc1cccc(-c2ccccc2)c1 + NCCOC=O	42.1
NCCOC(=O)c1cccc(-c2ccccc2)c1 + chlorine, ClCl → NCCOC(=O)c1cccc(-c2ccccc2Cl)c1 + hydrogen chloride, Cl	-116.9
NCCOC(=O)c1cccc(-c2ccccc2)c1 + water, O → ethanolamine, NCCO + O=C(O)c1cccc(-c2ccccc2)c1	11.9
NCCOC(=O)c1cccc(-c2ccccc2)c1 + chlorine, ClCl → NCCOC(=O)c1cccc(-c2cccc(Cl)c2)c1 + hydrogen chloride, Cl	-122.8
NCCOC(=O)c1cccc(-c2ccccc2)c1 + methane, C → CCOC(=O)c1cccc(-c2ccccc2)c1 + methylamine, CN	19.3
NCCOC(=O)c1cccc(-c2ccccc2)c1 + chlorine, ClCl → NCC(Cl)OC(=O)c1cccc(-c2ccccc2)c1 + hydrogen chloride, Cl	-128.1
NCCOC(=O)c1cccc(-c2ccccc2)c1 + nitric acid, O[N+](=O)[O-] → NCCOC(=O)c1cccc(-c2ccc([N+](=O)[O-])cc2)c1 + water, O	-127.3
Cc1cc(Br)[nH]c1C=Nc1ccncc1 + hydrogen, [H][H] → Cc1cc(Br)[nH]c1CNc1ccncc1	-73.6
Cc1cc(Br)[nH]c1C=Nc1ccncc1 + chlorine, ClCl → ClCc1cc(Br)[nH]c1C=Nc1ccncc1 + hydrogen chloride, Cl	-111.8
Cc1cc(Br)[nH]c1C=Nc1ccncc1 + chlorine, ClCl → Cc1c(C=Nc2ccncc2)[nH]c(Br)c1Cl + hydrogen chloride, Cl	-108.5
N#CC=CC(=O)OCC1CO1 + water, O → NC(=O)C=CC(=O)OCC1CO1	-78.5
N#CC=CC(=O)OCC1CO1 + chlorine, ClCl → N#CC=CC(=O)OC(Cl)C1CO1 + hydrogen chloride, Cl	-121.5
N#CC=CC(=O)OCC1CO1 + water, O → N#CC=CC(=O)O + hydroxymethyloxirane, OCC1CO1	10.7
N#CC=CC(=O)OCC1CO1 + methane, C → C=CC(=O)OCC1CO1 + acetonitrile, CC#N	6.0
N#CC=CC(=O)OCC1CO1 + water, O → N#CCC(O)C(=O)OCC1CO1	-45.2
N#CC=CC(=O)OCC1CO1 + chlorine, ClCl → N#CC=CC(=O)OCC1OC1Cl + hydrogen chloride, Cl	-124.0
N#CC=CC(=O)OCC1CO1 + hydrogen chloride, Cl → N#CCC(Cl)C(=O)OCC1CO1	-40.6
N#CC=CC(=O)OCC1CO1 + hydrogen, [H][H] → N#CCCC(=O)OCC1CO1	-125.8
CC#CCC(=N)OCCO + hydrogen, [H][H] → CC#CCC(N)OCCO	-53.9
CC#CCC(=N)OCCO + chlorine, ClCl → CC#CCC(=N)OCC(O)Cl + hydrogen chloride, Cl	-142.5
CC#CCC(=N)OCCO + hydrogen, [H][H] → CC=CCC(=N)OCCO	-158.0
CC#CCC(=N)OCCO + methane, C → CC#CC + CC(=N)OCCO	9.1
CC#CCC(=N)OCCO + methane, C → CC#CCC(=N)OCC + methanol, CO	29.7
CC#CCC(=N)OCCO → CC#CCC(=N)OCC=O + hydrogen, [H][H]	88.7
CC#CCC(=N)OCCO + chlorine, ClCl → CC#CC(Cl)C(=N)OCCO + hydrogen chloride, Cl	-94.4
CC#CCC(=N)OCCO → C=COC(=N)CC#CC + water, O	43.4